Isomers (calculated, gas phase, 298.15 K, machine-learned potential, ±0.2 kcal/mol)

**C10H9FO3**

isomer	enthalpy above the lowest of these (kcal/mol)
O=C1OC[C@@H](F)[C@@H]1Oc1ccccc1	0.0
O=C1OC[C@@H](F)[C@H]1Oc1ccccc1	1.7

**C9H13NO2**

isomer	enthalpy above the lowest of these (kcal/mol)
C=C(CO/C=C/C(N)=O)C1CC1	0.0
C=C(CO/C=C\C(N)=O)C1CC1	0.2

**C18H22N4OSi**

isomer	enthalpy above the lowest of these (kcal/mol)
C[Si](C)(C)c1cc2c(cc1NC(=O)c1cnccn1)C[C@@H]1CN[C@H]21	0.0
C[Si](C)(C)c1cc2c(cc1NC(=O)c1cnccn1)C[C@@H]1CN[C@@H]21	28.9

**C7H16N2O**

isomer	enthalpy above the lowest of these (kcal/mol)
CN[C@@H]1CCN[C@H](CO)C1	0.0
CN[C@@H]1CCN[C@@H](CO)C1	0.9